Calculated reaction enthalpies from bond strengths (isolated molecules, 298.15 K, bond dissociation enthalpies in kcal/mol, ±0.5 kcal/mol)

ONc1nncnc1O + ammonia (N) → hydroxylamine (NO) + ONc1cncnn1: ΔH 52.1 kcal/mol
  broken: O-C in ONc1nncnc1O 113.9, N-H in ammonia (N) 107.2
  formed: O-N in hydroxylamine (NO) 63.6, C-H in ONc1cncnn1 105.4